## Calculated bond lengths and angles (isolated molecules, atoms numbered as in the SMILES, hydrogens last)

### O=C[C@H]1CC[C@H](C2CC2)C1=O

bond	length (Å)
O1=C2	1.206
C2-C3	1.508
C3-C4	1.524
C4-C5	1.533
C5-C6	1.529
C6-C7	1.498
C7-C8	1.498
C8-C9	1.504
C6-C10	1.524
C10=O11	1.205
C10-C3	1.537
C9-C7	1.504

angle	value (degrees)
O1-C2-C3	123.7
C2-C3-C4	116.3
C2-C3-C10	109.9
C4-C3-C10	105.1
C3-C4-C5	104.2
C4-C5-C6	104.2
C5-C6-C7	116.6
C5-C6-C10	102.9
C7-C6-C10	113.8
C6-C7-C8	119.7
C6-C7-C9	119.1
C8-C7-C9	60.1
C7-C8-C9	60.1
C8-C9-C7	59.7

### N#CCCC(=S)OCOC(F)(F)F

bond	length (Å)
N1#C2	1.156
C2-C3	1.461
C3-C4	1.536
C4-C5	1.501
C5=S6	1.619
C5-O7	1.352
O7-C8	1.410
C8-O9	1.411
O9-C10	1.349
C10-F11	1.335
C10-F12	1.316
C10-F13	1.334

angle	value (degrees)
N1-C2-C3	178.6
C2-C3-C4	110.9
C3-C4-C5	110.0
C4-C5-S6	125.2
C4-C5-O7	108.7
S6-C5-O7	126.1
C5-O7-C8	118.6
O7-C8-O9	111.5
C8-O9-C10	116.4
O9-C10-F11	112.5
O9-C10-F12	107.8
O9-C10-F13	112.3
F11-C10-F12	108.5
F11-C10-F13	106.8

### CC(=O)[C@H]1Cc2cnc(Br)c(C(C)(C)C)c2N1

bond	length (Å)
C1-C2	1.505
C2=O3	1.210
C2-C4	1.531
C4-C5	1.536
C5-C6	1.501
C6:C7	1.367
C7:N8	1.337
N8:C9	1.318
C9-Br10	1.918
C9:C11	1.420
C11-C12	1.541
C12-C13	1.536
C12-C14	1.535
C12-C15	1.536
C11:C16	1.409
C16-N17	1.402
N17-C4	1.456
C16:C6	1.404

angle	value (degrees)
C1-C2-O3	122.1
C1-C2-C4	117.4
O3-C2-C4	120.4
C2-C4-C5	113.6
C2-C4-N17	111.0
C5-C4-N17	103.8
C4-C5-C6	101.0
C5-C6-C7	130.3
C5-C6-C16	109.8
C7-C6-C16	119.9
C6-C7-N8	121.2
C7-N8-C9	118.0
N8-C9-Br10	109.1
N8-C9-C11	127.9

### O=C(O)[C@@H]1CC[C@H](c2cccs2)CC1

bond	length (Å)
O1=C2	1.203
C2-O3	1.352
C2-C4	1.505
C4-C5	1.522
C5-C6	1.524
C6-C7	1.537
C7-C8	1.505
C8:C9	1.370
C9:C10	1.422
C10:C11	1.364
C11:S12	1.712
C7-C13	1.536
C13-C14	1.525
C14-C4	1.534
S12:C8	1.727

angle	value (degrees)
O1-C2-O3	122.1
O1-C2-C4	126.1
O3-C2-C4	111.8
C2-C4-C5	111.3
C2-C4-C14	110.0
C5-C4-C14	110.8
C4-C5-C6	110.8
C5-C6-C7	113.5
C6-C7-C8	113.9
C6-C7-C13	110.1
C8-C7-C13	114.1
C7-C8-C9	125.1
C7-C8-S12	125.1
C9-C8-S12	109.8

### O=C(O)[C@@H]1CC[C@@H](c2cccs2)CC1

bond	length (Å)
O1=C2	1.204
C2-O3	1.352
C2-C4	1.505
C4-C5	1.523
C5-C6	1.523
C6-C7	1.532
C7-C8	1.498
C8:C9	1.367
C9:C10	1.424
C10:C11	1.364
C11:S12	1.714
C7-C13	1.531
C13-C14	1.524
C14-C4	1.535
S12:C8	1.725

angle	value (degrees)
O1-C2-O3	122.2
O1-C2-C4	126.0
O3-C2-C4	111.8
C2-C4-C5	111.3
C2-C4-C14	109.5
C5-C4-C14	110.8
C4-C5-C6	110.9
C5-C6-C7	111.4
C6-C7-C8	112.2
C6-C7-C13	109.9
C8-C7-C13	112.3
C7-C8-C9	128.0
C7-C8-S12	121.6
C9-C8-S12	110.4

### CO/C=N/C(=O)Cc1ccc(C)cc1

bond	length (Å)
C1-O2	1.432
O2-C3	1.323
C3=N4	1.271
N4-C5	1.410
C5=O6	1.210
C5-C7	1.512
C7-C8	1.509
C8:C9	1.395
C9:C10	1.389
C10:C11	1.395
C11-C12	1.503
C11:C13	1.393
C13:C14	1.391
C14:C8	1.392

angle	value (degrees)
C1-O2-C3	115.3
O2-C3-N4	123.5
C3-N4-C5	115.0
N4-C5-O6	123.5
N4-C5-C7	113.2
O6-C5-C7	123.3
C5-C7-C8	109.4
C7-C8-C9	119.9
C7-C8-C14	121.5
C9-C8-C14	118.5
C8-C9-C10	120.7
C9-C10-C11	121.0
C10-C11-C12	120.9
C10-C11-C13	118.1